Calculated positions (Å), relaxed molecules. Atoms in no particular order

| atom | x (Å) | y (Å) | z (Å) |
| --- | --- | --- | --- |
| C1 | 0.777 | 0.724 | 1.340 |
| C2 | 1.703 | 1.852 | 1.431 |
| C3 | -0.587 | -0.683 | -0.249 |
| H4 | 1.251 | -0.163 | 1.756 |
| H5 | -0.105 | 1.369 | -0.522 |
| H6 | -1.524 | -0.116 | -2.090 |
| N7 | 2.433 | 2.748 | 1.470 |
| C8 | -1.032 | -0.985 | -1.652 |
| C9 | 0.363 | 0.475 | -0.106 |
| H10 | -0.171 | -1.215 | -2.280 |
| H11 | -0.097 | 0.926 | 1.955 |
| H12 | -1.719 | -1.828 | -1.674 |
| H13 | 1.245 | 0.288 | -0.722 |
| N14 | -0.947 | -1.319 | 0.794 |
| H15 | -1.587 | -2.072 | 0.551 |

SMILES: CC(=N)CCC#N

---

| atom | x (Å) | y (Å) | z (Å) |
| --- | --- | --- | --- |
| C1 | -0.075 | 1.140 | 0.259 |
| O2 | 1.592 | 2.741 | -0.540 |
| H3 | 1.633 | -1.432 | -0.907 |
| C4 | -1.068 | -1.180 | 0.491 |
| C5 | 1.150 | 1.634 | -0.513 |
| H6 | 0.824 | -0.538 | 1.192 |
| H7 | -0.207 | 1.648 | 1.208 |
| C8 | 0.930 | -0.609 | -0.968 |
| F9 | -1.185 | 1.385 | -0.531 |
| O10 | -1.749 | -0.827 | 1.593 |
| O11 | -1.410 | -2.054 | -0.257 |
| H12 | -2.537 | -1.384 | 1.628 |
| O13 | 1.682 | 0.596 | -1.196 |
| H14 | 0.243 | -0.770 | -1.795 |
| C15 | 0.176 | -0.351 | 0.334 |

SMILES: O=C1OC[C@H](C(=O)O)[C@@H]1F

---

| atom | x (Å) | y (Å) | z (Å) |
| --- | --- | --- | --- |
| C1 | -1.090 | -0.244 | -0.642 |
| C2 | -0.013 | -0.562 | 2.181 |
| C3 | -0.689 | 0.179 | -2.966 |
| C4 | 0.302 | 0.075 | 3.500 |
| C5 | 0.663 | 0.400 | -2.719 |
| H6 | 1.351 | -0.084 | 3.739 |
| Cl7 | -1.283 | 0.306 | -4.582 |
| H8 | 2.173 | 0.470 | -1.196 |
| H9 | -0.338 | -0.347 | 4.268 |
| O10 | -0.825 | -1.448 | 2.036 |
| O11 | 1.991 | 0.218 | 1.228 |
| H12 | 1.325 | 0.647 | -3.534 |
| C13 | 0.263 | -0.028 | -0.374 |
| C14 | 0.836 | -0.083 | 0.994 |
| C15 | -1.569 | -0.138 | -1.941 |
| C16 | 1.131 | 0.298 | -1.421 |
| H17 | -2.612 | -0.305 | -2.162 |
| H18 | 0.154 | 1.153 | 3.433 |
| H19 | -1.768 | -0.506 | 0.154 |

SMILES: CC(=O)C(=O)c1ccc(Cl)cc1